One bond to hydrogen stretched or pressed, calculated positions (bohr) and forces (hartree/bohr, ±0.00018). Atoms in the order of the SMILES, hydrogens last

molecule,bond,relaxed length (bohr),length (bohr),"force on H, away from its neighbour (hartree/bohr)",energy above the relaxed shape (hartree)
CC/C=C/C=C/C=C/C(=O)O,C2–H16,2.061,2.266,-0.0501,0.0057
CCCOC(=O)/C=C/O,C2–H14,2.062,1.898,0.0711,0.0054
C=C(C)COCc1ccc([N+](=O)[O-])cc1,C9–H26,2.038,1.795,0.1313,0.0141
CC(=O)C/N=C/C=C\C=O,C1–H13,2.058,2.470,-0.0775,0.0195
Nc1ccc(COC(=O)/C=C/B(O)O)cc1,C15–H27,2.043,2.247,-0.0544,0.0061
CC(C)(C)c1cccc(/C=C\CCl)c1,C1–H15,2.059,2.471,-0.0762,0.0192

# CC/C=C/C=C/C=C/C(=O)O

23
positions, forces
C -1.358 0.279 8.710 -0.0002 -0.0022 -0.0007
C 0.676 -0.908 7.039 -0.0092 -0.0428 -0.0052
C 0.839 0.348 4.517 -0.0005 -0.0024 0.0001
C 0.390 -0.803 2.305 -0.0001 -0.0001 -0.0010
C 0.533 0.453 -0.117 0.0001 0.0003 0.0005
C 0.068 -0.706 -2.338 -0.0001 -0.0002 -0.0006
C 0.241 0.567 -4.739 0.0001 -0.0003 0.0006
C -0.207 -0.556 -6.972 -0.0002 -0.0002 0.0000
C 0.025 0.884 -9.334 -0.0001 -0.0002 -0.0002
O 0.611 3.079 -9.521 0.0001 0.0004 0.0001
O -0.510 -0.564 -11.371 0.0000 0.0002 -0.0003
H -3.213 0.090 7.840 0.0000 0.0002 0.0000
H -1.415 -0.625 10.557 0.0001 0.0000 0.0001
H -0.994 2.286 8.995 0.0004 0.0002 -0.0002
H 2.501 -0.760 7.994 -0.0003 -0.0019 -0.0003
H 0.257 -3.116 6.751 0.0096 0.0488 0.0064
H 1.322 2.345 4.508 0.0001 0.0000 0.0003
H -0.105 -2.794 2.291 0.0001 0.0002 0.0003
H 1.049 2.439 -0.120 0.0000 -0.0002 -0.0001
H -0.456 -2.688 -2.348 0.0001 0.0001 0.0000
H 0.771 2.546 -4.748 0.0000 0.0003 0.0000
H -0.748 -2.521 -7.105 0.0001 0.0000 -0.0002
H -0.319 0.526 -12.821 0.0000 -0.0003 0.0003

# CCCOC(=O)/C=C/O

19
positions, forces
C -5.061 -2.079 -0.070 0.0003 0.0014 -0.0004
C -2.761 -3.805 -0.048 0.0147 0.0563 -0.0327
C -0.499 -2.618 1.224 0.0001 0.0013 -0.0009
O 0.218 -0.449 -0.246 0.0005 0.0004 0.0003
C 2.195 0.863 0.671 -0.0003 0.0003 -0.0007
O 3.307 0.294 2.581 0.0001 -0.0002 0.0003
C 2.774 3.029 -0.964 0.0000 -0.0004 0.0005
C 4.702 4.541 -0.349 -0.0004 -0.0002 -0.0003
O 5.477 6.589 -1.640 -0.0003 0.0004 -0.0006
H -4.658 -0.336 -1.084 -0.0003 0.0000 0.0002
H -5.619 -1.583 1.851 0.0001 0.0000 -0.0001
H -6.664 -2.992 -0.977 -0.0002 -0.0003 -0.0002
H -2.244 -4.336 -1.971 0.0003 0.0013 -0.0005
H -3.160 -5.411 0.881 -0.0154 -0.0601 0.0348
H -0.938 -2.002 3.141 0.0000 0.0000 -0.0001
H 1.101 -3.908 1.322 0.0000 -0.0001 0.0000
H 1.619 3.334 -2.620 0.0000 0.0001 -0.0002
H 5.824 4.194 1.318 0.0003 -0.0001 0.0004
H 4.420 6.816 -3.101 0.0003 -0.0001 0.0005

# C=C(C)COCc1ccc([N+](=O)[O-])cc1

28
positions, forces
C -4.939 -1.823 1.612 0.0007 -0.0004 -0.0001
C -3.193 -3.640 1.721 -0.0003 -0.0003 0.0003
C -3.146 -5.626 3.739 0.0000 0.0005 -0.0001
C -1.137 -3.790 -0.233 -0.0003 0.0002 0.0001
O 1.326 -3.715 0.848 0.0003 0.0002 0.0002
C 1.850 -1.405 2.085 -0.0003 -0.0004 0.0001
C 1.975 0.807 0.291 -0.0002 0.0001 0.0003
C 0.801 3.085 0.885 0.0012 -0.0010 -0.0012
C 0.942 5.137 -0.749 0.0564 -0.1106 -0.0277
C 2.258 4.849 -2.992 0.0007 -0.0024 0.0001
N 2.398 6.996 -4.741 0.0007 -0.0006 -0.0007
O 3.526 6.683 -6.733 -0.0002 0.0001 0.0003
O 1.378 8.968 -4.102 -0.0005 -0.0002 0.0009
C 3.433 2.598 -3.650 0.0003 0.0009 -0.0007
C 3.287 0.581 -1.986 0.0000 -0.0003 0.0001
H -6.460 -1.723 2.973 -0.0003 0.0001 0.0002
H -4.892 -0.408 0.137 -0.0001 0.0002 -0.0002
H -1.370 -5.552 4.783 -0.0001 -0.0001 -0.0001
H -3.267 -7.507 2.903 0.0000 0.0000 0.0000
H -4.705 -5.387 5.057 0.0002 0.0000 0.0000
H -1.366 -2.275 -1.622 0.0000 -0.0001 0.0000
H -1.219 -5.597 -1.216 0.0000 -0.0002 -0.0002
H 0.446 -1.016 3.553 0.0001 0.0000 0.0000
H 3.676 -1.677 2.997 0.0001 -0.0001 -0.0001
H -0.246 3.256 2.631 -0.0003 0.0001 0.0002
H 0.151 6.704 -0.375 -0.0581 0.1144 0.0281
H 4.432 2.465 -5.421 0.0000 -0.0001 0.0001
H 4.172 -1.199 -2.455 0.0000 0.0000 0.0000

# CC(=O)C/N=C/C=C\C=O

19
positions, forces
C 1.979 2.524 5.153 -0.0581 -0.0080 0.0301
C 2.936 0.014 4.239 -0.0047 -0.0010 0.0016
O 5.046 -0.747 4.676 0.0006 0.0012 0.0005
C 1.111 -1.649 2.759 0.0001 -0.0002 -0.0010
N -0.677 -0.187 1.297 0.0003 -0.0003 -0.0003
C -0.812 -0.685 -1.059 0.0000 0.0002 0.0004
C -2.578 0.730 -2.631 0.0000 -0.0002 -0.0003
C -2.949 0.418 -5.128 -0.0002 0.0001 0.0001
C -1.623 -1.425 -6.728 -0.0001 0.0002 0.0002
O -2.048 -1.623 -8.969 -0.0001 -0.0001 -0.0004
H 1.636 3.754 3.537 -0.0037 -0.0005 0.0020
H 3.359 3.368 6.412 -0.0024 -0.0002 0.0023
H -0.196 2.242 6.289 0.0682 0.0088 -0.0357
H 0.049 -2.717 4.174 -0.0001 0.0000 0.0003
H 2.222 -2.985 1.637 -0.0001 0.0003 0.0001
H 0.364 -2.149 -1.914 0.0000 -0.0001 -0.0001
H -3.658 2.143 -1.619 0.0000 0.0000 0.0001
H -4.320 1.573 -6.112 0.0002 -0.0001 0.0001
H -0.203 -2.645 -5.824 0.0001 -0.0001 0.0001

# Nc1ccc(COC(=O)/C=C/B(O)O)cc1

28
positions, forces
N -2.122 9.126 -0.987 0.0003 0.0000 -0.0002
C -1.316 6.701 -1.625 0.0003 -0.0007 -0.0003
C 1.238 6.210 -2.080 0.0003 0.0005 0.0001
C 2.012 3.822 -2.829 -0.0009 0.0005 0.0003
C 0.277 1.865 -3.144 -0.0006 -0.0028 -0.0008
C 1.153 -0.713 -3.908 0.0004 0.0002 0.0002
O 2.021 -2.163 -1.749 -0.0002 0.0002 -0.0001
C 0.214 -3.363 -0.440 0.0003 -0.0001 0.0003
O -1.994 -3.387 -1.003 -0.0003 -0.0004 -0.0001
C 1.316 -4.654 1.796 0.0005 0.0001 -0.0002
C -0.140 -5.908 3.437 -0.0002 -0.0006 0.0004
B 0.898 -7.344 5.820 0.0002 0.0001 -0.0002
O -0.478 -9.163 7.004 0.0004 0.0001 0.0001
O 3.212 -6.880 6.834 0.0000 0.0002 0.0000
C -2.270 2.363 -2.693 -0.0342 -0.0366 -0.0052
C -3.062 4.747 -1.948 -0.0022 -0.0007 0.0001
H -0.801 10.203 -0.148 0.0001 0.0000 0.0001
H -3.772 9.186 -0.046 -0.0005 0.0000 0.0002
H 2.609 7.712 -1.859 -0.0001 -0.0002 -0.0001
H 3.998 3.475 -3.175 0.0002 -0.0002 -0.0001
H 2.807 -0.605 -5.119 0.0000 0.0000 -0.0001
H -0.337 -1.768 -4.848 -0.0001 0.0001 0.0001
H 3.350 -4.514 1.990 -0.0001 0.0001 0.0000
H -2.146 -5.932 2.994 -0.0001 0.0002 0.0000
H -2.078 -9.464 6.222 -0.0003 0.0000 -0.0002
H 4.087 -5.522 6.022 -0.0002 -0.0003 0.0001
H -3.771 0.707 -2.924 0.0365 0.0400 0.0057
H -5.049 5.107 -1.616 0.0006 0.0000 -0.0001

# CC(C)(C)c1cccc(/C=C\CCl)c1

31
positions, forces
C -6.028 -0.159 -0.646 -0.0212 -0.0044 0.0599
C -3.373 0.969 -0.691 -0.0015 -0.0003 0.0049
C -2.550 1.259 -3.455 -0.0012 -0.0006 -0.0003
C -3.463 3.583 0.554 0.0000 0.0004 0.0001
C -1.471 -0.682 0.709 0.0002 -0.0008 0.0003
C -2.144 -2.890 1.979 -0.0001 -0.0001 -0.0002
C -0.340 -4.305 3.275 0.0007 0.0005 -0.0003
C 2.168 -3.557 3.301 -0.0004 -0.0001 -0.0001
C 2.910 -1.382 1.993 -0.0008 -0.0004 0.0001
C 5.586 -0.634 2.001 0.0001 0.0003 -0.0004
C 6.908 0.328 0.065 0.0002 -0.0002 0.0001
C 5.944 0.689 -2.550 0.0000 -0.0002 0.0004
Cl 5.219 3.963 -3.168 -0.0003 0.0003 -0.0002
C 1.070 0.042 0.752 0.0006 0.0002 -0.0001
H -6.889 -0.376 1.660 0.0258 0.0069 -0.0714
H -7.310 1.078 -1.683 -0.0014 -0.0001 0.0037
H -6.077 -2.013 -1.541 -0.0012 -0.0012 0.0036
H -0.708 2.168 -3.607 -0.0004 -0.0002 0.0004
H -2.443 -0.580 -4.379 0.0000 0.0000 -0.0002
H -3.914 2.420 -4.476 0.0001 0.0001 -0.0002
H -4.048 3.432 2.524 0.0000 -0.0002 -0.0003
H -4.813 4.788 -0.435 0.0000 0.0000 0.0001
H -1.625 4.506 0.499 0.0004 0.0001 -0.0002
H -4.084 -3.521 1.992 0.0002 0.0002 0.0000
H -0.909 -5.997 4.268 -0.0001 -0.0002 0.0001
H 3.565 -4.659 4.309 0.0001 0.0000 0.0000
H 6.588 -0.948 3.760 0.0002 0.0001 0.0001
H 8.866 0.832 0.377 -0.0001 0.0000 0.0000
H 4.219 -0.363 -2.898 0.0001 0.0001 0.0000
H 7.363 0.182 -3.941 0.0001 -0.0001 -0.0001
H 1.634 1.783 -0.157 0.0000 0.0000 0.0000